# Enthalpies of isomers (calculated, gas phase, 298.15 K)

## C8H11BrO2 (±0.5 kcal/mol)

isomer,ΔH relative to the lowest isomer listed (kcal/mol)
OCCC[C@@H](Br)c1ccco1,0.0
CC#CCC[C@@H](Br)OC(C)=O,8.9
O=C(CBr)C(=O)CC1CCC1,10.0
C=C(CO/C=C\Br)CC(C)=O,20.5

## C10H15BO4Si (±0.7 kcal/mol)

isomer,ΔH relative to the lowest isomer listed (kcal/mol)
C[Si](C)(C)c1cccc(B(O)O)c1C(=O)O,0.0
C[Si](C)(C)c1ccc(B(O)O)c(O)c1C=O,13.6

## C9H10O2 (±0.2 kcal/mol)

isomer,ΔH relative to the lowest isomer listed (kcal/mol)
C=C[C@@H](O)/C=C/c1ccco1,0.0
C=C[C@@H](O)/C=C\c1ccco1,2.0

## C7H7Br2F3O2S2 (±0.3 kcal/mol)

isomer,ΔH relative to the lowest isomer listed (kcal/mol)
O=C(O)[C@@H]1C[C@](S)(Br)C[C@](Br)(C(F)(F)F)S1,0.0
O=C(O)[C@@H]1C[C@@](S)(Br)C[C@](Br)(C(F)(F)F)S1,1.0
O=C(O)[C@@H]1C[C@@](S)(Br)C[C@@](Br)(C(F)(F)F)S1,2.7
O=C(O)[C@@H]1C[C@](S)(Br)C[C@@](Br)(C(F)(F)F)S1,3.2

## C5H7ClN2O (±0.19 kcal/mol)

isomer,ΔH relative to the lowest isomer listed (kcal/mol)
N#C[C@@](N)(Cl)C[C@H]1CO1,0.0
N#C[C@@](N)(Cl)C[C@@H]1CO1,1.2

## C10H12S (±0.2 kcal/mol)

isomer,ΔH relative to the lowest isomer listed (kcal/mol)
Cc1cccc(/C=C/CS)c1,0.0
Cc1cccc(/C=C\CS)c1,1.9

## C7H9BrO3 (±0.2 kcal/mol)

isomer,ΔH relative to the lowest isomer listed (kcal/mol)
CC(=O)CCOC(=O)/C=C/Br,0.0
CC(=O)CCOC(=O)/C=C\Br,2.9

## C8H11N3Si (±0.5 kcal/mol)

isomer,ΔH relative to the lowest isomer listed (kcal/mol)
C[Si](C)(C)c1nccnc1C#N,0.0
C[Si](C)(CC#N)c1ccnnc1,15.1
C[Si](C)(C)c1cnnc(C#N)c1,17.5